Calculated electron affinities of radicals (isolated molecules, 298.15 K, from a machine-learned potential, ±1.9 kJ/mol)

radical: anion, electron affinity (kJ/mol)
N#C[C](O)CC(N)=O: N#C[C-](O)CC(N)=O, 133.1
[NH]c1cccnc1C(=O)O: [NH-]c1cccnc1C(=O)O, 219.5
N#CC(O)[CH]C(N)=O: N#CC(O)[CH-]C(N)=O, 245.4
[C]#CC1CCN(C#N)CC1: [C-]#CC1CCN(C#N)CC1, 332.6
N#CC([O])CC(N)=O: N#CC([O-])CC(N)=O, 349.7
Nc1cccnc1C([O])=O: Nc1cccnc1C(=O)[O-], 352.5
N#CC(O)CC([NH])=O: N#CC(O)CC([NH-])=O, 362.2